## Calculated geometry (isolated molecules, Å, at the energy minimum)

28
C13H13FO
C -1.1520 -0.4014 0.1442
C -2.0411 1.6701 1.0183
C 2.5896 0.1652 2.6327
C 0.8867 0.3254 -3.0547
H 2.3363 0.1140 3.6808
H 3.5564 0.5747 2.3706
C 1.2767 -0.6029 -0.7473
H 0.7849 -0.6735 1.9834
H -4.2961 -0.8433 1.3806
C 1.7393 -0.5883 -2.1766
H -0.0954 1.4683 0.1479
C -3.3717 -0.3612 1.1003
C 1.7426 -0.2638 1.6883
H -1.9571 2.7248 1.2327
C -2.3405 -1.0527 0.4863
O -0.3345 -2.2895 -1.0035
F -4.1927 1.6658 1.9447
H 1.2406 0.3100 -4.0841
C -3.1981 0.9910 1.3527
H 1.6862 -1.6087 -2.5607
C -0.0903 -1.1868 -0.5466
C 2.0642 -0.2144 0.2715
H 2.7834 -0.2764 -2.2080
H 0.9233 1.3548 -2.6981
H -2.4360 -2.1048 0.2605
C -1.0116 0.9605 0.4125
H 3.0621 0.1385 0.0282
H -0.1551 0.0045 -3.0567

Structure: C=C/C=C(/CC)C(=O)c1ccc(F)cc1

28
C13H13FO
C -1.0258 2.2759 1.2997
C 0.5143 0.3490 0.9738
C -1.1813 -1.5942 -0.7483
H 1.7327 -0.3772 2.5488
H -2.4603 2.8402 -0.1436
H -0.5955 2.5054 2.2658
H 0.5969 0.8682 3.0416
H -2.9829 -2.4786 -1.5552
H 3.0802 1.3073 1.3072
F -2.0363 -3.2989 -3.8050
C 1.0486 -0.7050 0.0706
C 0.7763 -1.7879 -2.1406
H -2.3978 3.8827 1.3816
C -1.3122 -2.6634 -2.8724
H -1.6491 -1.2828 0.1743
H 0.4744 -2.7732 -4.0401
C -2.0160 3.0421 0.8223
H -0.9541 0.9557 -0.4015
O 2.2160 -1.0478 0.1673
C 2.3833 1.6155 2.0837
C 0.1758 -1.3471 -0.9591
C 0.0331 -2.4380 -3.1137
H 2.9374 1.7425 3.0129
H 1.8336 -1.6156 -2.2807
C 1.2825 0.5678 2.2489
H 1.9608 2.5799 1.8019
C -0.4991 1.1419 0.5645
C -1.9354 -2.2644 -1.7048

Structure: C=C/C=C(\CC)C(=O)c1ccc(F)cc1

25
C11H12O2
C -0.1580 -1.1613 0.4884
C 2.0605 0.0356 2.2797
H 0.7174 -2.0628 -4.0397
H 2.3050 -0.8918 1.7615
H 1.2675 0.5343 -3.3940
C -2.5660 2.3020 -0.6434
C -0.2269 0.1287 1.2408
H 0.3251 1.0585 3.0672
C 0.8927 -0.2805 -2.8026
H -0.1604 -3.1656 -1.6763
O -0.3458 -2.2249 1.0556
C -0.9911 1.1625 0.8444
C 0.6104 -1.5813 -3.0845
H -1.9305 0.3319 -0.9465
H -1.0118 2.0418 1.4813
H 0.2277 -0.6988 3.1341
C -1.8527 1.2147 -0.3245
H -3.2087 2.3181 -1.5106
C 0.1879 -1.1557 -0.9370
C 0.1548 -2.1553 -1.8651
H 2.4146 0.8668 1.6710
O 0.6439 -0.0017 -1.5050
H -2.5177 3.1984 -0.0392
H 2.6057 0.0432 3.2221
C 0.5562 0.1431 2.5223

Structure: C=C/C=C(/CC)C(=O)c1ccco1